Computed geometry (isolated molecules, Å, at the energy minimum):

22
C6H11N3O2
C 1.2833 2.0594 0.1314
N -0.5345 -1.5843 1.3872
H -0.4909 -0.0106 -2.1750
H 0.9325 3.0284 -0.2194
C 0.5378 -0.7064 1.4170
C 0.8388 -0.3082 -0.0345
H -1.0209 -1.8785 2.2195
H 1.3650 2.0871 1.2238
H 0.8043 -2.2491 -0.9126
N 0.3593 1.0340 -0.3381
H -1.0624 1.3302 1.2351
H -1.6926 0.5690 -0.2426
N -0.2953 -1.0032 -2.1647
O -1.9996 -2.4443 -0.1761
O 1.0585 -0.2814 2.4175
H 1.9126 -0.3200 -0.2026
H -1.2952 2.2833 -0.2380
H -1.1262 -1.5118 -2.4374
C -0.9902 1.3092 0.1392
H 2.2703 1.8775 -0.2891
C 0.1178 -1.3971 -0.8455
C -0.9723 -1.8831 0.1047

Structure: CN(C)[C@H]1C(=O)NC(=O)[C@H]1N

25
C7H12N2O3S
H -0.1600 -1.3548 0.8334
H -1.0185 1.3498 0.2669
H -2.0652 -3.1439 0.5133
N 0.6125 -0.0682 -1.9462
S -2.3107 -0.8566 -0.0960
C -0.1247 0.7360 0.1436
C -0.4872 -0.7477 -0.0087
C 0.1452 -1.1983 -1.3117
H 1.3060 3.0025 0.8524
H 1.0301 -0.0991 -2.8632
H -3.5436 -2.8053 -0.4259
H -0.1911 2.7808 1.7785
O 0.2348 -2.3241 -1.7350
O -2.6938 -0.1874 -1.3602
N 0.7477 0.9832 1.2778
C 0.4941 1.1007 -1.2140
O 0.8740 2.1846 -1.5736
H 2.0305 -0.6291 0.8634
H 1.3701 2.4984 2.5553
C -2.4745 -2.6217 -0.3502
H 2.6332 0.5410 2.0321
C 0.8163 2.3990 1.6233
H -1.9603 -2.9136 -1.2613
H 2.6512 0.9404 0.3066
C 2.0840 0.4336 1.0993

Structure: CN(C)[C@H]1C(=O)NC(=O)[C@@H]1[S@](C)=O